Enthalpies of homolysis (computed, gas phase, 298.15 K, from a machine-learned potential, ±2 kJ/mol)

**C=CCC(=O)OCC**

bond: radicals formed | enthalpy of homolysis (kJ/mol)
C-H: [CH]=CCC(=O)OCC + [H] (hydrogen atom) | 465
C-H: C=[C]CC(=O)OCC + [H] (hydrogen atom) | 456
C-H: [CH2]COC(=O)CC=C + [H] (hydrogen atom) | 431
C-O: C=CC[C]=O + CC[O] | 418
C-H: C=CCC(=O)O[CH]C + [H] (hydrogen atom) | 410
C-C: [CH]=C (vinyl radical) + [CH2]C(=O)OCC | 403
C-C: [CH2]OC(=O)CC=C + [CH3] (methyl radical) | 378
C-O: C=CCC([O])=O + [CH2]C (ethyl radical) | 375
C-H: C=C[CH]C(=O)OCC + [H] (hydrogen atom) | 347
C-C: [CH2]C=C (allyl radical) + CCO[C]=O | 327

**C=CCC(=O)OCC=O**

C-H: [CH]=CCC(=O)OCC=O + [H] (hydrogen atom) | 466
C-H: C=[C]CC(=O)OCC=O + [H] (hydrogen atom) | 459
C-O: C=CC[C]=O + [O]CC=O | 418
C-C: [CH]=C (vinyl radical) + [CH2]C(=O)OCC=O | 404
C-H: C=CCC(=O)OC[C]=O + [H] (hydrogen atom) | 375
C-H: C=CCC(=O)O[CH]C=O + [H] (hydrogen atom) | 371
C-H: C=C[CH]C(=O)OCC=O + [H] (hydrogen atom) | 348
C-C: [CH2]OC(=O)CC=C + [CH]=O (formyl radical) | 340
C-O: C=CCC([O])=O + [CH2]C=O | 336
C-C: [CH2]C=C (allyl radical) + O=[C]OCC=O | 336